**Deprotonation enthalpies, calculated (gas phase, 298.15 K, from a machine-learned potential, ±1.9 kJ/mol)**

**FC(F)c1ccc[nH]1**

ion formed,atom,deprotonation enthalpy (kJ/mol)
FC(F)c1ccc[n-]1,N,1458

**O=C(CS)OCCO**

ion formed,atom,deprotonation enthalpy (kJ/mol)
O=C(C[S-])OCCO,S,1427
O=C([CH-]S)OCCO,C,1481
O=C(CS)OCC[O-],O,1536